Calculated vibrations (gas phase, harmonic)

C=CCOc1ccc(S(C)(=O)=O)c2cncnc12, C12H12N2O3S:

Frequencies (harmonic, cm-1): 33, 59, 61, 80, 112, 120, 151, 158, 178, 212, 226, 242, 267, 301, 346, 353, 382, 420, 446, 476, 499, 504, 522, 569, 610, 628, 638, 672, 685, 770, 780, 830, 838, 848, 943, 951, 955, 957, 973, 977, 990, 1008, 1014, 1023, 1033, 1104, 1140, 1175, 1188, 1196, 1225, 1266, 1276, 1283, 1317, 1340, 1354, 1373, 1391, 1412, 1426, 1432, 1460, 1463, 1468, 1480, 1509, 1521, 1607, 1621, 1648, 1703, 3010, 3059, 3064, 3149, 3163, 3175, 3180, 3193, 3198, 3208, 3229, 3244
Zero-point energy: 143.1 kcal/mol
Entropy at 298.15 K (vibrations below 60 cm^-1 counted as 60): 539.9 J/(mol K)
Rotational constants (GHz): 0.717, 0.224, 0.179

C=CCOc1cn[nH]n1, C5H7N3O:

Frequencies (harmonic, cm-1): 47, 80, 137, 185, 251, 345, 428, 454, 553, 565, 699, 723, 797, 835, 946, 947, 979, 1003, 1012, 1038, 1051, 1139, 1165, 1203, 1263, 1275, 1322, 1382, 1409, 1437, 1459, 1504, 1522, 1599, 1704, 3029, 3065, 3160, 3171, 3258, 3292, 3698
Zero-point energy: 78.8 kcal/mol
Entropy at 298.15 K (vibrations below 60 cm^-1 counted as 60): 377.5 J/(mol K)
Rotational constants (GHz): 6.225, 0.860, 0.759

C=CCOc1n[nH]c(SC(=O)O)n1, C6H7N3O3S:

Frequencies (harmonic, cm-1): 37, 42, 62, 89, 96, 125, 184, 216, 289, 312, 359, 366, 407, 480, 485, 493, 603, 640, 653, 689, 727, 760, 809, 904, 940, 958, 999, 1007, 1020, 1047, 1085, 1168, 1191, 1210, 1263, 1276, 1318, 1371, 1403, 1465, 1485, 1511, 1513, 1539, 1602, 1703, 1846, 3047, 3059, 3101, 3150, 3176, 3245, 3678
Zero-point energy: 88.9 kcal/mol
Entropy at 298.15 K (vibrations below 60 cm^-1 counted as 60): 473.2 J/(mol K)
Rotational constants (GHz): 1.961, 0.295, 0.259

C=CCOc1nnns1, C4H5N3OS:

Frequencies (harmonic, cm-1): 56, 75, 102, 226, 270, 331, 368, 490, 550, 596, 661, 678, 691, 763, 924, 939, 962, 980, 997, 1029, 1099, 1195, 1274, 1304, 1314, 1328, 1381, 1459, 1488, 1531, 1696, 3083, 3147, 3153, 3189, 3242
Zero-point energy: 60.9 kcal/mol
Entropy at 298.15 K (vibrations below 60 cm^-1 counted as 60): 384.0 J/(mol K)
Rotational constants (GHz): 3.752, 0.806, 0.724

C=CC[P@](C)[C@H](OC(=O)c1noc(C)n1)O[C@@H]1CCCNC1, C14H22N3O4P:

Frequencies (harmonic, cm-1): 16, 20, 27, 29, 36, 56, 62, 70, 82, 88, 102, 123, 148, 165, 167, 194, 216, 233, 239, 262, 282, 310, 327, 342, 362, 387, 398, 421, 451, 457, 480, 509, 569, 593, 625, 649, 689, 706, 709, 761, 767, 792, 811, 819, 826, 872, 876, 889, 914, 927, 930, 933, 945, 946, 958, 971, 993, 994, 1017, 1020, 1048, 1066, 1068, 1076, 1080, 1125, 1135, 1148, 1180, 1203, 1218, 1222, 1232, 1247, 1296, 1303, 1311, 1321, 1325, 1327, 1344, 1350, 1380, 1384, 1390, 1402, 1411, 1421, 1423, 1444, 1468, 1470, 1479, 1482, 1489, 1490, 1490, 1492, 1500, 1508, 1544, 1636, 1687, 1797, 3019, 3022, 3026, 3026, 3029, 3035, 3041, 3067, 3077, 3080, 3091, 3094, 3097, 3104, 3134, 3138, 3140, 3142, 3155, 3179, 3237, 3517
Zero-point energy: 226.5 kcal/mol
Entropy at 298.15 K (vibrations below 60 cm^-1 counted as 60): 687.4 J/(mol K)
Rotational constants (GHz): 0.269, 0.169, 0.118

C=CC[P@](C)[C@@H](OC(=O)c1noc(C)n1)O[C@H]1CCCNC1, C14H22N3O4P:

Frequencies (harmonic, cm-1): 17, 21, 31, 34, 38, 48, 60, 67, 74, 84, 113, 129, 145, 166, 174, 184, 218, 227, 257, 275, 279, 297, 315, 336, 366, 399, 410, 416, 426, 488, 506, 534, 580, 593, 646, 688, 703, 708, 714, 756, 778, 788, 812, 820, 836, 857, 874, 884, 897, 916, 931, 935, 944, 944, 953, 972, 992, 994, 1017, 1020, 1042, 1062, 1067, 1076, 1080, 1086, 1124, 1144, 1172, 1204, 1220, 1225, 1229, 1241, 1286, 1297, 1307, 1322, 1326, 1344, 1353, 1362, 1371, 1384, 1393, 1405, 1412, 1416, 1422, 1445, 1468, 1472, 1475, 1480, 1484, 1487, 1489, 1490, 1500, 1505, 1548, 1636, 1687, 1803, 3016, 3024, 3028, 3034, 3037, 3040, 3051, 3063, 3067, 3081, 3082, 3090, 3094, 3095, 3134, 3137, 3140, 3142, 3155, 3178, 3238, 3503
Zero-point energy: 226.5 kcal/mol
Entropy at 298.15 K (vibrations below 60 cm^-1 counted as 60): 686.2 J/(mol K)
Rotational constants (GHz): 0.322, 0.165, 0.121